# Reaction thermochemistry (computed, gas phase, 298.15 K, from a machine-learned potential, ±3 kJ/mol)

| reaction | heat of reaction (kJ/mol) | Gibbs energy of reaction (kJ/mol) |
| --- | --- | --- |
| SC1CCSO1 + ClCl = SC1CC(Cl)SO1 + Cl | -115.8 | -114.0 |
| SC1CCSO1 + ClCl = SC1(Cl)CCSO1 + Cl | -124.7 | -121.3 |
| SC1CNCCCO1 + ClCl = SC1(Cl)CNCCCO1 + Cl | -130.2 | -126.5 |
| SC1CNCCCO1 + ClCl = SC1CNCC(Cl)CO1 + Cl | -137.3 | -134.2 |
| SC1Cc2n[nH]nc21 + ClCl = SC1c2n[nH]nc2C1Cl + Cl | -115.1 | -113.6 |
| SC1Cc2n[nH]nc21 + ClCl = SC1(Cl)Cc2n[nH]nc21 + Cl | -112.7 | -110.3 |